## Bonds broken and formed, computed (gas phase, 298.15 K, bond dissociation enthalpies in kcal/mol, machine-learned potential, ±0.5 kcal/mol)

Cc1coc(C(C)C)n1 + F (hydrogen fluoride) -> CF (fluoromethane) + CC(C)c1ncco1: ΔH 18.5 kcal/mol
  broken: C-C in Cc1coc(C(C)C)n1 111.1, F-H in F (hydrogen fluoride) 136.3
  formed: C-F in CF (fluoromethane) 110.3, C-H in CC(C)c1ncco1 118.6